Enthalpies of isomers of C11H6FN3O5, calculated (gas phase, 298.15 K, ±1.3 kJ/mol):

isomer: enthalpy above the lowest of these (kJ/mol)
- O=C(O)c1cc(F)c2cc([N+](=O)[O-])c(/C=N/O)nc2c1: 0
- O=C(O)c1cc(F)c2cc([N+](=O)[O-])c(/C=N\O)nc2c1: 2